Calculated positions (Å), relaxed molecules. Atoms in no particular order

{"atoms": ["C", "H", "C", "C", "H", "H", "C", "H", "H", "C", "H", "H", "C", "H", "F", "C", "H", "C", "C", "H", "C", "C", "H", "C", "H", "F"],
 "positions": [[0.287, 0.061, -2.361], [-1.961, 1.255, 0.437], [1.053, 0.822, -3.237], [-0.52, -2.099, 1.815], [1.147, 0.564, -4.282], [0.123, -2.84, 2.288], [1.706, 1.936, -2.743], [0.761, 1.827, 0.483], [-1.778, -1.566, 3.484], [-1.656, 0.101, 2.159], [2.143, 3.192, -1.073], [-0.23, -0.761, 3.489], [-1.483, 0.383, 0.867], [-1.353, -2.628, 1.348], [2.446, 2.68, -3.582], [-1.042, -1.091, 2.834], [-0.225, -0.818, -2.728], [0.846, 1.54, -0.558], [1.619, 2.312, -1.415], [1.083, -0.816, 1.169], [0.171, 0.408, -1.017], [0.253, -1.38, 0.736], [-2.269, 0.76, 2.763], [-0.638, -0.446, -0.07], [-1.295, -1.082, -0.672], [0.814, -2.316, -0.13]]}

SMILES: Fc1ccc([C@@H]2C=CCC[C@H]2F)cc1


{"atoms": ["C", "C", "H", "F", "C", "O", "H", "F", "H", "H", "H", "C", "H", "H", "C", "H"],
 "positions": [[0.668, 0.905, -1.218], [1.427, -0.325, -1.582], [0.929, -1.235, -1.251], [1.553, -0.391, -2.964], [-0.345, 0.97, -0.355], [-2.269, 0.124, 0.685], [2.437, -0.302, -1.171], [-0.759, -1.334, 2.48], [-0.822, -1.111, -0.119], [0.882, -0.594, 1.573], [1.002, 1.81, -1.712], [-0.907, -0.17, 0.434], [-0.219, 0.598, 2.326], [-2.603, -0.547, 1.286], [-0.159, -0.319, 1.741], [-0.815, 1.924, -0.154]]}

SMILES: O[C@@H](/C=C\CF)CF


{"atoms": ["C", "C", "H", "C", "H", "H", "C", "H", "H", "O", "C", "H", "C", "H", "H", "H", "H", "H", "H", "H", "H", "C", "C", "C", "N", "H"],
 "positions": [[1.813, 1.224, 1.561], [0.491, 0.061, -0.278], [-0.907, 0.126, -2.582], [-0.855, -0.876, -2.152], [-0.584, -2.225, 1.022], [-1.969, -0.09, 1.021], [0.547, 3.563, 1.357], [0.317, -2.704, -0.423], [0.042, 4.493, 1.275], [2.314, 0.374, -1.583], [-1.986, -0.147, -0.066], [-0.006, 0.107, 1.816], [1.137, 2.515, 1.452], [2.692, 1.226, 0.914], [-0.006, -1.394, -2.6], [2.172, 1.096, 2.582], [0.323, 1.086, -0.622], [1.394, -0.883, 1.427], [-2.864, -0.726, -0.354], [-1.445, -2.828, -0.389], [-1.761, -1.413, -2.43], [-0.595, -2.225, -0.068], [-0.73, -0.811, -0.629], [0.889, 0.057, 1.198], [1.68, -0.472, -0.995], [-2.103, 0.864, -0.458]]}

SMILES: C#CCC[C@@H](N=O)C(C)(C)C